A relaxed molecule, calculated positions (Å). Atoms in the order of the SMILES, hydrogens last

| atom | x (Å) | y (Å) | z (Å) |
| --- | --- | --- | --- |
| C1 | 2.830 | -0.493 | 0.319 |
| C2 | 2.949 | 0.295 | -0.979 |
| C3 | 1.613 | 0.868 | -1.422 |
| C4 | 0.630 | -0.180 | -1.893 |
| O5 | 0.970 | -1.288 | -2.239 |
| C6 | -0.838 | 0.219 | -1.881 |
| C7 | -1.369 | 0.063 | -0.478 |
| C8 | -1.397 | -1.203 | 0.112 |
| C9 | -1.849 | -1.366 | 1.412 |
| C10 | -2.278 | -0.254 | 2.140 |
| C11 | -2.744 | -0.417 | 3.487 |
| N12 | -3.120 | -0.546 | 4.575 |
| C13 | -2.256 | 1.014 | 1.561 |
| C14 | -1.800 | 1.165 | 0.258 |
| H15 | 2.446 | 0.137 | 1.121 |
| H16 | 3.798 | -0.881 | 0.632 |
| H17 | 2.154 | -1.338 | 0.197 |
| H18 | 3.658 | 1.115 | -0.851 |
| H19 | 3.336 | -0.348 | -1.769 |
| H20 | 1.144 | 1.447 | -0.621 |
| H21 | 1.738 | 1.561 | -2.261 |
| H22 | -1.369 | -0.437 | -2.569 |
| H23 | -0.950 | 1.253 | -2.207 |
| H24 | -1.054 | -2.060 | -0.453 |
| H25 | -1.869 | -2.344 | 1.870 |
| H26 | -2.593 | 1.868 | 2.130 |
| H27 | -1.783 | 2.148 | -0.191 |

SMILES: CCCC(=O)Cc1ccc(C#N)cc1